## Reaction thermochemistry (calculated, gas phase, 298.15 K, ±0.02 to 0.06 eV)

reaction: type | heat of reaction (eV) | ΔG (eV)
propionic acid, CCC(=O)O + CCC(Br)c1ccccc1 = O=C(O)CCCC(Br)c1ccccc1 + methane, C: reverse of the exchange of groups with methane | -0.116 | 0.015
COC(=O)CCCC(Br)c1ccccc1 + water, O = O=C(O)CCCC(Br)c1ccccc1 + methanol, CO: reverse of the esterification with methanol | 0.223 | 0.155
toluene, Cc1ccccc1 + O=C(O)CCCCBr = O=C(O)CCCC(Br)c1ccccc1 + methane, C: reverse of the exchange of groups with methane | -0.184 | -0.038
CCCC(Br)c1ccccc1 + carbon dioxide, O=C=O = O=C(O)CCCC(Br)c1ccccc1: reverse of the loss of carbon dioxide | 0.276 | 0.764
O=[N+]([O-])c1nncc2cccc(N=CC3CCCC3)c12 + water, O = C(=Nc1cccc2cnncc12)C1CCCC1 + nitric acid, O[N+](=O)[O-]: reverse of the nitration of the aromatic ring with nitric acid | 1.071 | 0.974
C=Nc1cccc2cnncc12 + methylcyclopentane, CC1CCCC1 = C(=Nc1cccc2cnncc12)C1CCCC1 + methane, C: reverse of the exchange of groups with methane | -0.425 | -0.326
Clc1ccc2cnncc2c1N=CC1CCCC1 + hydrogen chloride, Cl = C(=Nc1cccc2cnncc12)C1CCCC1 + chlorine, ClCl: reverse of the chlorination of the aromatic ring | 1.196 | 1.165
c1cc(NCC2CCCC2)c2cnncc2c1 = C(=Nc1cccc2cnncc12)C1CCCC1 + hydrogen, [H][H]: reverse of the hydrogenation of the C=N bond | 0.969 | 0.572
CCOc1cc(C)oc1S(=O)(=O)Nc1nc(S(N)(=O)=O)n[nH]1 + methylamine, CN = CCOc1cc(CN)oc1S(=O)(=O)Nc1nc(S(N)(=O)=O)n[nH]1 + methane, C: reverse of the exchange of groups with methane | -0.159 | -0.072
CCOc1c(S(=O)(=O)Nc2nc(S(N)(=O)=O)n[nH]2)oc(CN)c1Cl + hydrogen chloride, Cl = CCOc1cc(CN)oc1S(=O)(=O)Nc1nc(S(N)(=O)=O)n[nH]1 + chlorine, ClCl: reverse of the chlorination of the aromatic ring | 0.983 | 0.985
CCOc1c(S(=O)(=O)Nc2nc(S(N)(=O)=O)n[nH]2)oc(CN)c1[N+](=O)[O-] + water, O = CCOc1cc(CN)oc1S(=O)(=O)Nc1nc(S(N)(=O)=O)n[nH]1 + nitric acid, O[N+](=O)[O-]: reverse of the nitration of the aromatic ring with nitric acid | 0.933 | 0.827
CCOc1cc(C(N)Cl)oc1S(=O)(=O)Nc1nc(S(N)(=O)=O)n[nH]1 + hydrogen chloride, Cl = CCOc1cc(CN)oc1S(=O)(=O)Nc1nc(S(N)(=O)=O)n[nH]1 + chlorine, ClCl: reverse of the chlorination of a saturated carbon | 1.414 | 1.328
CCCN + Nc1ccc(CC(=O)C=O)cc1 = NCCC(=O)C(=O)Cc1ccc(N)cc1 + methane, C: reverse of the exchange of groups with methane | -0.547 | -0.415
NCCC(=O)C(=O)Cc1ccc(N)c(Cl)c1 + hydrogen chloride, Cl = NCCC(=O)C(=O)Cc1ccc(N)cc1 + chlorine, ClCl: reverse of the chlorination of the aromatic ring | 1.308 | 1.263
Nc1ccc(CC(=O)C(=O)CC(N)Cl)cc1 + hydrogen chloride, Cl = NCCC(=O)C(=O)Cc1ccc(N)cc1 + chlorine, ClCl: reverse of the chlorination of a saturated carbon | 1.483 | 1.446
NCCC(=O)C(O)(O)Cc1ccc(N)cc1 = NCCC(=O)C(=O)Cc1ccc(N)cc1 + water, O: reverse of the hydration of the carbonyl group | 0.412 | -0.138
COc1ccc(-c2cccc(CN)c2)cc1Cl + hydrogen chloride, Cl = COc1ccc(-c2cccc(CN)c2)cc1 + chlorine, ClCl: reverse of the chlorination of the aromatic ring | 1.207 | 1.175
NCc1cccc(-c2ccc(OCCl)cc2)c1 + hydrogen chloride, Cl = COc1ccc(-c2cccc(CN)c2)cc1 + chlorine, ClCl: reverse of the chlorination of a saturated carbon | 1.313 | 1.272
COc1ccc(-c2cccc(CN)c2)cc1[N+](=O)[O-] + water, O = COc1ccc(-c2cccc(CN)c2)cc1 + nitric acid, O[N+](=O)[O-]: reverse of the nitration of the aromatic ring with nitric acid | 1.096 | 1.031
COc1ccc(-c2cc(CN)ccc2[N+](=O)[O-])cc1 + water, O = COc1ccc(-c2cccc(CN)c2)cc1 + nitric acid, O[N+](=O)[O-]: reverse of the nitration of the aromatic ring with nitric acid | 1.162 | 1.096
CC(CF)N=O + carbon dioxide, O=C=O = O=NC(CF)CC(=O)O: reverse of the loss of carbon dioxide | 0.380 | 0.841
COC(=O)CC(CF)N=O + water, O = O=NC(CF)CC(=O)O + methanol, CO: reverse of the esterification with methanol | 0.301 | 0.226
O=NC(CF)C(Cl)C(=O)O + hydrogen chloride, Cl = O=NC(CF)CC(=O)O + chlorine, ClCl: reverse of the chlorination of a saturated carbon | 1.012 | 0.981
CNC(=O)CC(CF)N=O + water, O = O=NC(CF)CC(=O)O + methylamine, CN: reverse of the condensation of the acid with methylamine | 0.395 | 0.361
CNCC[Si](C)(C)C = CN=CC[Si](C)(C)C + hydrogen, [H][H]: reverse of the hydrogenation of the C=N bond | 0.764 | 0.365
C[Si](C)(C)CC=NCCl + hydrogen chloride, Cl = CN=CC[Si](C)(C)C + chlorine, ClCl: reverse of the chlorination of a saturated carbon | 1.267 | 1.229
C=NC + CC[Si](C)(C)C = CN=CC[Si](C)(C)C + methane, C: reverse of the exchange of groups with methane | -0.471 | -0.388
CC=NC + C[Si](C)(C)C = CN=CC[Si](C)(C)C + methane, C: reverse of the exchange of groups with methane | -0.086 | -0.063
C=C(C)C1CC(Cl)O1 + hydrogen chloride, Cl = C=C(C)C1CCO1 + chlorine, ClCl: reverse of the chlorination of a saturated carbon | 1.491 | 1.459
CC(C)C1CCO1 = C=C(C)C1CCO1 + hydrogen, [H][H]: reverse of the hydrogenation of the C=C bond | 1.281 | 0.892
CC(C)(Br)C1CCO1 = C=C(C)C1CCO1 + hydrogen bromide, Br: reverse of the addition of hydrogen bromide to the C=C bond | 0.887 | 0.390
CC1(C2CCO2)CC=CCC1 = C=C(C)C1CCO1 + 1,3-butadiene, C=CC=C: reverse of the Diels-Alder reaction with 1,3-butadiene | 1.702 | 1.032
C=CC(N=C=O)S(=O)CCl + hydrogen chloride, Cl = C=CC(N=C=O)S(C)=O + chlorine, ClCl: reverse of the chlorination of a saturated carbon | 1.044 | 1.028
CCC(N=C=O)S(C)=O = C=CC(N=C=O)S(C)=O + hydrogen, [H][H]: reverse of the hydrogenation of the C=C bond | 1.289 | 0.937
CC(Br)C(N=C=O)S(C)=O = C=CC(N=C=O)S(C)=O + hydrogen bromide, Br: reverse of the addition of hydrogen bromide to the C=C bond | 0.792 | 0.320
CS(=O)C(CCBr)N=C=O = C=CC(N=C=O)S(C)=O + hydrogen bromide, Br: reverse of the addition of hydrogen bromide to the C=C bond | 0.771 | 0.303
NC(Cl)Sc1nnns1 + hydrogen bromide, Br = NC(Br)Sc1nnns1 + hydrogen chloride, Cl: reverse of the exchange of bromine for chlorine | -0.072 | -0.071
NC(N)Sc1nnns1 + hydrogen bromide, Br = NC(Br)Sc1nnns1 + ammonia, N: reverse of the exchange of bromine for amino | 0.110 | 0.081
NC(Cl)(Br)Sc1nnns1 + hydrogen chloride, Cl = NC(Br)Sc1nnns1 + chlorine, ClCl: reverse of the chlorination of a saturated carbon | 1.017 | 0.971
NC(Br)S(=O)c1nnns1 + water, O = NC(Br)Sc1nnns1 + hydrogen peroxide, OO: reverse of the oxidation of the sulfur atom with hydrogen peroxide | 1.982 | 1.934
C#CN1CCC(C(=O)OC)CC1Cl + hydrogen chloride, Cl = C#CN1CCC(C(=O)OC)CC1 + chlorine, ClCl: reverse of the chlorination of a saturated carbon | 1.484 | 1.467
C#CN1CCC(C)CC1 + methyl formate, COC=O = C#CN1CCC(C(=O)OC)CC1 + methane, C: reverse of the exchange of groups with methane | -0.336 | -0.237
C#CN1CCC(C(=O)O)CC1 + methanol, CO = C#CN1CCC(C(=O)OC)CC1 + water, O: reverse of the hydrolysis of the C(=O)-O bond | -0.194 | -0.126
C=CN1CCC(C(=O)OC)CC1 = C#CN1CCC(C(=O)OC)CC1 + hydrogen, [H][H]: reverse of the hydrogenation of the C#C bond to C=C | 2.043 | 1.654
ethane, CC + CCc1cccc(CCF)c1 = CC(C)c1cccc(CCF)c1 + methane, C: reverse of the exchange of groups with methane | -0.165 | -0.110
CCc1cccc(C(C)C)c1 + fluoromethane, CF = CC(C)c1cccc(CCF)c1 + methane, C: reverse of the exchange of groups with methane | -0.270 | -0.216
CC(C)c1cc(Cl)cc(CCF)c1 + hydrogen chloride, Cl = CC(C)c1cccc(CCF)c1 + chlorine, ClCl: reverse of the chlorination of the aromatic ring | 1.286 | 1.262
CC(C)c1ccc([N+](=O)[O-])c(CCF)c1 + water, O = CC(C)c1cccc(CCF)c1 + nitric acid, O[N+](=O)[O-]: reverse of the nitration of the aromatic ring with nitric acid | 1.268 | 1.182